Computed proton affinities of COc1ccccc1C=CC(C)=O (isolated molecules, 298.15 K, from a machine-learned potential, ±2 kJ/mol)

ion formed: atom, proton affinity (kJ/mol)
COc1ccccc1C=CC(C)=[OH+]: O, 913.1
C[OH+]c1ccccc1C=CC(C)=O: O, 785.3